# Proton affinities (calculated, gas phase, 298.15 K, machine-learned potential, ±0.02 eV)

## C=CC1Nc2nc[nH]c2CC1OC(F)(F)F

ion formed	atom	proton affinity (eV)
C=CC1Nc2[nH+]c[nH]c2CC1OC(F)(F)F	N	9.928
C=CC1[NH2+]c2nc[nH]c2CC1OC(F)(F)F	N	9.648

## CN(C)CN=CS(C)(=O)=O

ion formed	atom	proton affinity (eV)
C[NH+](C)CN=CS(C)(=O)=O	N	9.765
CN(C)C[NH+]=CS(C)(=O)=O	N	9.238

## C=Cc1cc(SC)no1

ion formed	atom	proton affinity (eV)
C=Cc1cc(SC)[nH+]o1	N	9.211
C=Cc1cc([SH+]C)no1	S	8.260

## NCC1CC(Br)CO1

ion formed	atom	proton affinity (eV)
[NH3+]CC1CC(Br)CO1	N	9.772

## O=C(O)CCC(CO)Oc1ccccc1

ion formed	atom	proton affinity (eV)
OCC(CCC(O)=[OH+])Oc1ccccc1	O	9.349
O=C(O)CCC(CO)[OH+]c1ccccc1	O	9.279

## C=Cc1ncc(Cl)cn1

ion formed	atom	proton affinity (eV)
C=Cc1ncc(Cl)c[nH+]1	N	9.241